Computed isomers of C16H28FN3O4 (gas phase, 298.15 K, ±0.3 kcal/mol)

| isomer | ΔH relative to the lowest isomer listed (kcal/mol) |
| --- | --- |
| C[C@](CF)(CNO)[C@@H]1CCC[C@@]1(NO)C(=O)CC(=O)N1CCCC1 | 0.0 |
| C[C@](CF)(CNO)[C@H]1CCC[C@]1(NO)C(=O)CC(=O)N1CCCC1 | 4.0 |
| C[C@](CF)(CNO)[C@@H]1CCC[C@]1(NO)C(=O)CC(=O)N1CCCC1 | 6.0 |
| C[C@](CF)(CNO)[C@H]1CCC[C@@]1(NO)C(=O)CC(=O)N1CCCC1 | 6.7 |